Conformers of NC(=O)/C=C(/[SiH3])C1CC1, computed (gas phase, atoms numbered as in the SMILES, hydrogens last, machine-learned potential, ±0.4 kJ/mol):

| conformer | shape | energy above the lowest (kJ/mol) |
| --- | --- | --- |
| 1 | H10-N1-C2-O3 -172°; N1-C2-C4-C5 -179°; C4-C5-C7-C8 132° | 0.00 |
| 2 | H10-N1-C2-O3 -169°; N1-C2-C4-C5 -54°; C4-C5-C7-C8 -43° | 9.72 |